Geometry and vibrations, calculated (gas phase, Å, at the energy minimum):

C=C(CO/C=C/CC(=O)O)Oc1ccccc1, C13H14O4:

31
C=C(CO/C=C/CC(=O)O)Oc1ccccc1 C13H14O4
C 2.44 -4.26 -1.39
C -4.40 2.98 1.88
H 1.94 -0.70 -2.27
C 4.20 -2.99 -0.35
O 1.01 -1.30 0.21
C -2.11 2.53 0.98
H 0.15 0.98 1.03
C -3.09 3.57 1.40
H 2.11 -5.12 -1.95
H -1.90 1.74 1.69
H 5.25 -2.86 -0.11
O -0.63 1.70 -0.74
H 0.45 -3.42 -1.20
C -0.28 0.62 0.09
C 1.94 -2.22 -0.25
C -1.54 2.57 -0.22
C 3.78 -4.10 -1.08
C 3.28 -2.04 0.07
H -6.13 3.48 2.35
C 1.51 -3.32 -0.97
H -1.17 0.03 0.34
H 4.51 -4.83 -1.40
O -5.35 3.93 2.01
O -4.59 1.83 2.15
H -1.76 3.35 -0.93
H -2.71 4.17 2.23
C 0.71 -0.25 -0.61
H 0.90 0.85 -2.36
C 1.22 -0.03 -1.82
H -3.31 4.27 0.59
H 3.58 -1.17 0.63

Vibrational wavenumbers, cm⁻¹: 18, 20, 32, 36, 54, 69, 85, 105, 140, 226, 234, 285, 290, 340, 370, 400, 419, 441, 501, 503, 521, 551, 619, 623, 639, 663, 688, 706, 744, 779, 804, 837, 844, 850, 893, 920, 941, 951, 963, 983, 984, 1004, 1021, 1042, 1047, 1059, 1090, 1128, 1157, 1172, 1179, 1215, 1246, 1258, 1264, 1288, 1299, 1316, 1332, 1344, 1373, 1419, 1423, 1448, 1462, 1488, 1511, 1530, 1642, 1645, 1711, 1724, 1821, 3012, 3033, 3054, 3098, 3185, 3185, 3193, 3193, 3203, 3209, 3214, 3214, 3286, 3771
Zero-point energy: 649 kJ/mol
Entropy at 298.15 K (vibrations below 60 cm^-1 counted as 60): 552.0 J/(mol K)
Rotational constants (GHz): 1.576, 0.131, 0.126

C=C(CO/C=C\CC(=O)O)P(C)C, C9H15O3P:

28
C=C(CO/C=C\CC(=O)O)P(C)C C9H15O3P
H -2.19 0.60 0.21
O 0.07 -0.10 1.01
H 0.37 0.37 -2.29
C -3.94 1.10 1.28
H 0.39 1.48 -0.90
O -4.49 0.91 2.34
C -2.46 1.23 1.05
C -0.49 0.26 2.20
H -2.29 2.26 0.72
H 2.32 -2.72 -1.66
H 2.38 -1.03 -3.14
O -4.63 1.25 0.13
H 3.98 -1.12 -2.37
H -2.04 1.17 3.23
C 1.13 -1.05 1.12
C 3.13 -0.47 -2.58
H 1.45 -3.34 -0.17
H 0.09 0.02 3.08
H 1.32 1.87 -2.35
H 3.49 0.36 -3.19
P 2.47 0.23 -1.02
C 1.84 -2.50 -0.72
C -1.66 0.89 2.26
C 0.98 1.06 -1.71
H 0.74 -1.99 1.51
H -5.57 1.17 0.36
C 1.73 -1.26 -0.24
H 1.88 -0.66 1.81

Vibrational wavenumbers, cm⁻¹: 14, 19, 28, 39, 59, 79, 110, 160, 189, 200, 231, 250, 254, 268, 281, 374, 416, 428, 489, 520, 537, 626, 632, 652, 687, 706, 729, 734, 742, 834, 886, 904, 923, 932, 942, 960, 972, 984, 1009, 1038, 1104, 1152, 1161, 1229, 1234, 1270, 1283, 1303, 1313, 1327, 1384, 1399, 1443, 1458, 1463, 1465, 1472, 1478, 1487, 1510, 1657, 1727, 1820, 3004, 3029, 3032, 3033, 3057, 3102, 3116, 3116, 3131, 3137, 3157, 3165, 3223, 3232, 3776
Zero-point energy: 600 kJ/mol
Entropy at 298.15 K (vibrations below 60 cm^-1 counted as 60): 537.1 J/(mol K)
Rotational constants (GHz): 1.344, 0.266, 0.246